Calculated vibrations (isolated molecules, harmonic)

COC(=O)[C@@](N)(C#N)C[C@H]1CO1, C7H10N2O3:

Vibrational wavenumbers, cm⁻¹: 45, 57, 90, 111, 120, 149, 168, 191, 238, 273, 312, 350, 360, 397, 431, 452, 492, 582, 697, 780, 792, 807, 870, 879, 936, 947, 968, 1039, 1064, 1103, 1159, 1166, 1179, 1186, 1202, 1226, 1275, 1284, 1295, 1325, 1394, 1459, 1470, 1481, 1498, 1507, 1535, 1651, 1810, 2273, 3071, 3074, 3118, 3129, 3148, 3157, 3191, 3216, 3508, 3606
Zero-point energy: 109.1 kcal/mol
Entropy at 298.15 K (vibrations below 60 cm^-1 counted as 60): 466.5 J/(mol K)
Rotational constants (GHz): 1.817, 0.568, 0.519

CC(C)OC(=O)CN(C)C, C7H15NO2:

Vibrational wavenumbers, cm⁻¹: 27, 65, 94, 127, 139, 213, 218, 235, 241, 259, 287, 369, 383, 409, 411, 456, 498, 590, 735, 828, 873, 915, 940, 961, 971, 990, 1078, 1106, 1124, 1149, 1182, 1189, 1200, 1214, 1230, 1339, 1365, 1370, 1383, 1403, 1415, 1425, 1442, 1450, 1475, 1488, 1491, 1495, 1499, 1504, 1519, 1521, 1535, 1789, 2998, 3002, 3042, 3044, 3047, 3076, 3078, 3085, 3089, 3111, 3113, 3121, 3131, 3134, 3140
Zero-point energy: 138.4 kcal/mol
Entropy at 298.15 K (vibrations below 60 cm^-1 counted as 60): 449.9 J/(mol K)
Rotational constants (GHz): 3.073, 0.632, 0.599

Nc1ccccc1CC#C[C@@H]1CCS[C@@H]1O, C13H15NOS:

Vibrational wavenumbers, cm⁻¹: 6, 29, 53, 72, 87, 104, 162, 178, 238, 260, 273, 281, 317, 351, 373, 380, 426, 439, 468, 485, 510, 544, 572, 630, 664, 701, 714, 731, 751, 765, 782, 809, 861, 874, 884, 904, 932, 952, 975, 984, 1003, 1046, 1059, 1088, 1109, 1137, 1165, 1172, 1174, 1199, 1206, 1216, 1223, 1278, 1305, 1305, 1320, 1324, 1329, 1349, 1356, 1382, 1402, 1467, 1491, 1497, 1504, 1538, 1634, 1650, 1675, 2313, 3030, 3034, 3062, 3071, 3090, 3105, 3117, 3135, 3165, 3169, 3190, 3208, 3524, 3634, 3822
Zero-point energy: 159.8 kcal/mol
Entropy at 298.15 K (vibrations below 60 cm^-1 counted as 60): 525.2 J/(mol K)
Rotational constants (GHz): 1.087, 0.214, 0.207

Nc1ccccc1CC#C[C@@H]1CCS[C@H]1O, C13H15NOS:

Vibrational wavenumbers, cm⁻¹: 22, 32, 52, 79, 98, 125, 177, 184, 220, 261, 272, 277, 332, 351, 366, 389, 422, 440, 463, 512, 541, 550, 571, 626, 648, 697, 721, 734, 758, 767, 786, 819, 865, 874, 877, 908, 933, 953, 975, 985, 1015, 1058, 1059, 1073, 1090, 1134, 1157, 1166, 1168, 1174, 1215, 1223, 1224, 1281, 1295, 1304, 1317, 1326, 1332, 1350, 1356, 1368, 1390, 1468, 1484, 1497, 1498, 1539, 1636, 1649, 1671, 2309, 3031, 3069, 3071, 3076, 3081, 3091, 3125, 3141, 3167, 3171, 3191, 3209, 3526, 3630, 3841
Zero-point energy: 160.0 kcal/mol
Entropy at 298.15 K (vibrations below 60 cm^-1 counted as 60): 520.2 J/(mol K)
Rotational constants (GHz): 0.983, 0.245, 0.232

N#CC[C@@H](O)[C@@H](O)B(O)O, C4H8BNO4:

Vibrational wavenumbers, cm⁻¹: 58, 77, 84, 115, 198, 243, 263, 332, 342, 366, 377, 404, 432, 477, 521, 562, 589, 670, 732, 817, 872, 955, 1020, 1042, 1057, 1095, 1106, 1134, 1203, 1247, 1278, 1292, 1338, 1356, 1391, 1419, 1461, 1467, 1472, 2293, 2966, 3032, 3074, 3138, 3748, 3804, 3823, 3858
Zero-point energy: 86.6 kcal/mol
Entropy at 298.15 K (vibrations below 60 cm^-1 counted as 60): 427.9 J/(mol K)
Rotational constants (GHz): 2.751, 0.721, 0.597

COCC[C@@H](CC=O)c1ccc(N)cc1, C12H17NO2:

Vibrational wavenumbers, cm⁻¹: 26, 54, 60, 90, 100, 136, 154, 178, 192, 214, 250, 265, 284, 306, 326, 373, 395, 416, 442, 505, 532, 555, 588, 639, 653, 742, 763, 794, 830, 834, 844, 873, 905, 952, 970, 987, 1006, 1033, 1048, 1066, 1093, 1127, 1140, 1147, 1166, 1191, 1199, 1203, 1223, 1244, 1258, 1277, 1286, 1305, 1324, 1345, 1357, 1386, 1399, 1422, 1428, 1467, 1473, 1483, 1484, 1502, 1514, 1538, 1559, 1633, 1657, 1675, 1772, 2934, 2989, 3002, 3023, 3027, 3036, 3045, 3065, 3088, 3096, 3138, 3162, 3164, 3179, 3182, 3566, 3668
Zero-point energy: 171.6 kcal/mol
Entropy at 298.15 K (vibrations below 60 cm^-1 counted as 60): 519.8 J/(mol K)
Rotational constants (GHz): 1.505, 0.260, 0.246